Calculated tautomeric equilibria (gas phase, 298.15 K, from a machine-learned potential, ±0.014 eV)

tautomer A         tautomer B         ΔH (A to B) (eV)  ΔG (A to B) (eV)  B at equilibrium (%)
O=NOC[N+](=O)[O-]  O=NOC=[N+]([O-])O  0.728             0.702             <1